Relaxed molecules: computed positions (Å); atoms in the order of the SMILES, hydrogens last

C=C([SiH3])CO/C=C\C1CCC1:

C1: at (-2.874, 2.755, -0.508)
C2: at (-1.763, 2.142, -0.930)
Si3: at (-1.840, 0.615, -2.004)
C4: at (-0.406, 2.667, -0.547)
O5: at (0.461, 1.616, -0.133)
C6: at (0.123, 1.073, 1.075)
C7: at (0.480, -0.163, 1.424)
C8: at (1.214, -1.122, 0.562)
C9: at (2.513, -1.774, 1.103)
C10: at (2.099, -3.082, 0.395)
C11: at (0.648, -2.556, 0.397)
H12: at (-3.859, 2.412, -0.796)
H13: at (-2.831, 3.627, 0.137)
H14: at (-1.335, -0.571, -1.290)
H15: at (-1.025, 0.819, -3.219)
H16: at (-3.251, 0.400, -2.383)
H17: at (-0.487, 3.423, 0.241)
H18: at (0.088, 3.115, -1.408)
H19: at (-0.428, 1.729, 1.740)
H20: at (0.210, -0.483, 2.423)
H21: at (1.402, -0.684, -0.418)
H22: at (2.458, -1.883, 2.187)
H23: at (3.461, -1.312, 0.837)
H24: at (2.303, -4.023, 0.898)
H25: at (2.499, -3.123, -0.618)
H26: at (0.121, -2.861, 1.303)
H27: at (0.018, -2.755, -0.467)

Double bonds: C1=C2, C6=C7

Angles: C1–C2–Si3 121°, C1–C2–C4 121°, Si3–C2–C4 118°, C2–C4–O5 111°, C4–O5–C6 114°, O5–C6–C7 122°, C6–C7–C8 125°, C7–C8–C9 119°, C7–C8–C11 119°, C9–C8–C11 87°, C8–C9–C10 88°, C9–C10–C11 88°, C8–C11–C10 88°

N#CCCC(=O)C(=O)O:

N1: at (-3.096, -0.116, 2.406)
C2: at (-2.028, 0.078, 2.008)
C3: at (-0.686, 0.315, 1.480)
C4: at (-0.570, -0.161, 0.037)
C5: at (0.806, 0.073, -0.502)
O6: at (1.715, 0.572, 0.124)
C7: at (1.065, -0.360, -1.952)
O8: at (0.218, -0.862, -2.634)
O9: at (2.310, -0.120, -2.351)
H10: at (-0.462, 1.379, 1.550)
H11: at (0.036, -0.201, 2.110)
H12: at (-1.285, 0.342, -0.616)
H13: at (-0.796, -1.224, -0.059)
H14: at (2.773, 0.286, -1.601)

Double bonds: C5=O6, C7=O8
Triple bond: N1#C2

Angles: N1–C2–C3 179°, C2–C3–C4 111°, C3–C4–C5 111°, C4–C5–O6 125°, C4–C5–C7 117°, O6–C5–C7 119°, C5–C7–O8 122°, C5–C7–O9 113°, O8–C7–O9 125°

CC(=O)[C@@H]1COC(=O)[C@H]1CO:

C1: at (-2.543, 1.215, 0.483)
C2: at (-1.465, 0.212, 0.788)
O3: at (-1.522, -0.534, 1.740)
C4: at (-0.299, 0.168, -0.179)
C5: at (-0.691, -0.424, -1.541)
O6: at (0.524, -0.960, -2.083)
C7: at (1.433, -1.146, -1.097)
O8: at (2.545, -1.534, -1.313)
C9: at (0.835, -0.750, 0.237)
C10: at (1.883, -0.144, 1.151)
O11: at (2.526, 0.965, 0.546)
H12: at (-2.951, 1.034, -0.513)
H13: at (-2.119, 2.219, 0.477)
H14: at (-3.335, 1.149, 1.222)
H15: at (0.086, 1.179, -0.331)
H16: at (-1.071, 0.307, -2.249)
H17: at (-1.413, -1.236, -1.431)
H18: at (0.417, -1.646, 0.705)
H19: at (2.607, -0.911, 1.427)
H20: at (1.406, 0.223, 2.058)
H21: at (3.144, 0.615, -0.101)

Double bonds: C2=O3, C7=O8

Angles: C1–C2–O3 122°, C1–C2–C4 116°, O3–C2–C4 121°, C2–C4–C5 112°, C2–C4–C9 115°, C5–C4–C9 102°, C4–C5–O6 105°, C5–O6–C7 110°, O6–C7–O8 122°, O6–C7–C9 110°, O8–C7–C9 128°, C4–C9–C7 102°, C4–C9–C10 116°, C7–C9–C10 111°, C9–C10–O11 112°

C#CCCC[N+](C)(C)[O-]:

C1: at (-2.621, -1.646, 2.053)
C2: at (-2.443, -0.563, 1.553)
C3: at (-2.178, 0.743, 0.947)
C4: at (-0.695, 0.958, 0.636)
C5: at (-0.205, -0.067, -0.363)
N6: at (1.150, 0.271, -0.909)
C7: at (1.491, -0.725, -1.953)
C8: at (2.176, 0.213, 0.162)
O9: at (1.142, 1.518, -1.466)
H10: at (-2.794, -2.595, 2.496)
H11: at (-2.524, 1.524, 1.623)
H12: at (-2.764, 0.836, 0.030)
H13: at (-0.130, 0.894, 1.566)
H14: at (-0.541, 1.944, 0.202)
H15: at (-0.171, -1.069, 0.067)
H16: at (-0.857, -0.072, -1.236)
H17: at (1.508, -1.732, -1.536)
H18: at (2.462, -0.447, -2.349)
H19: at (0.742, -0.637, -2.732)
H20: at (3.133, 0.407, -0.310)
H21: at (1.957, 1.005, 0.868)
H22: at (2.169, -0.763, 0.649)

Triple bond: C1#C2

Angles: C1–C2–C3 178°, C2–C3–C4 113°, C3–C4–C5 111°, C4–C5–N6 112°, C5–N6–C7 108°, C5–N6–C8 111°, C5–N6–O9 110°, C7–N6–C8 109°, C7–N6–O9 109°, C8–N6–O9 110°

CS(=O)(=O)C/C=C/C(=O)N=[N+]=[N-]:

C1: at (-0.915, -1.958, 1.356)
S2: at (-0.186, -2.424, -0.181)
O3: at (0.458, -3.691, -0.009)
O4: at (-1.161, -2.237, -1.214)
C5: at (1.101, -1.207, -0.435)
C6: at (0.550, 0.163, -0.621)
C7: at (0.839, 1.177, 0.200)
C8: at (0.294, 2.537, 0.050)
O9: at (0.568, 3.446, 0.798)
N10: at (-0.588, 2.665, -1.059)
N11: at (-1.038, 3.828, -1.157)
N12: at (-1.492, 4.841, -1.324)
H13: at (-1.717, -2.673, 1.523)
H14: at (-1.316, -0.952, 1.277)
H15: at (-0.171, -2.034, 2.145)
H16: at (1.593, -1.572, -1.339)
H17: at (1.797, -1.279, 0.400)
H18: at (-0.126, 0.312, -1.453)
H19: at (1.509, 1.060, 1.041)

Double bonds: S2=O3, S2=O4, C6=C7, C8=O9, N10=N11, N11=N12

Angles: C1–S2–O3 108°, C1–S2–O4 108°, C1–S2–C5 104°, O3–S2–O4 121°, O3–S2–C5 107°, O4–S2–C5 107°, S2–C5–C6 112°, C5–C6–C7 123°, C6–C7–C8 124°, C7–C8–O9 123°, C7–C8–N10 113°, O9–C8–N10 124°, C8–N10–N11 112°, N10–N11–N12 175°

C/C=C\C(=O)CBr:

C1: at (-0.686, 0.350, -2.127)
C2: at (0.364, -0.425, -1.403)
C3: at (0.534, -0.541, -0.077)
C4: at (-0.326, 0.072, 0.954)
O5: at (-1.409, 0.578, 0.740)
C6: at (0.190, 0.008, 2.378)
Br7: at (1.873, 0.967, 2.527)
H8: at (-0.253, 0.827, -3.005)
H9: at (-1.463, -0.330, -2.482)
H10: at (-1.160, 1.090, -1.494)
H11: at (1.079, -0.952, -2.026)
H12: at (1.376, -1.113, 0.291)
H13: at (0.397, -1.016, 2.681)
H14: at (-0.517, 0.483, 3.047)

Double bonds: C2=C3, C4=O5

Angles: C1–C2–C3 128°, C2–C3–C4 125°, C3–C4–O5 125°, C3–C4–C6 116°, O5–C4–C6 119°, C4–C6–Br7 110°

COC(=O)C[C@@H](Cl)C(C)(C)C:

C1: at (0.412, -4.418, 0.575)
O2: at (0.412, -3.191, -0.165)
C3: at (-0.186, -2.171, 0.463)
O4: at (-0.700, -2.261, 1.549)
C5: at (-0.166, -0.913, -0.368)
C6: at (0.174, 0.294, 0.490)
Cl7: at (1.886, 0.085, 1.028)
C8: at (-0.045, 1.661, -0.176)
C9: at (-1.542, 1.809, -0.470)
C10: at (0.747, 1.799, -1.473)
C11: at (0.358, 2.769, 0.796)
H12: at (0.903, -4.276, 1.533)
H13: at (0.959, -5.126, -0.037)
H14: at (-0.606, -4.758, 0.743)
H15: at (0.536, -1.023, -1.190)
H16: at (-1.169, -0.797, -0.779)
H17: at (-0.406, 0.248, 1.410)
H18: at (-2.139, 1.638, 0.427)
H19: at (-1.744, 2.822, -0.819)
H20: at (-1.880, 1.124, -1.246)
H21: at (1.812, 1.650, -1.299)
H22: at (0.416, 1.082, -2.224)
H23: at (0.605, 2.799, -1.884)
H24: at (0.115, 3.742, 0.366)
H25: at (1.424, 2.743, 1.008)
H26: at (-0.179, 2.671, 1.740)

Double bond: C3=O4

Angles: C1–O2–C3 114°, O2–C3–O4 124°, O2–C3–C5 112°, O4–C3–C5 124°, C3–C5–C6 111°, C5–C6–Cl7 107°, C5–C6–C8 115°, Cl7–C6–C8 112°, C6–C8–C9 108°, C6–C8–C10 112°, C6–C8–C11 109°, C9–C8–C10 110°, C9–C8–C11 108°, C10–C8–C11 110°

COCOC[C@@H]1CO1:

C1: at (-0.208, -2.942, -0.013)
O2: at (-0.992, -1.832, -0.415)
C3: at (-0.862, -0.749, 0.451)
O4: at (0.426, -0.182, 0.423)
C5: at (0.686, 0.544, -0.763)
C6: at (0.405, 2.013, -0.601)
C7: at (0.380, 2.652, 0.710)
O8: at (-0.837, 2.362, 0.006)
H9: at (0.853, -2.696, -0.011)
H10: at (-0.500, -3.274, 0.987)
H11: at (-0.397, -3.737, -0.727)
H12: at (-1.611, -0.019, 0.150)
H13: at (-1.011, -1.059, 1.489)
H14: at (1.742, 0.415, -1.005)
H15: at (0.102, 0.138, -1.593)
H16: at (0.663, 2.618, -1.465)
H17: at (0.546, 2.041, 1.585)
H18: at (0.613, 3.706, 0.792)

Angles: C1–O2–C3 112°, O2–C3–O4 113°, C3–O4–C5 113°, O4–C5–C6 112°, C5–C6–C7 122°, C5–C6–O8 117°, C7–C6–O8 60°, C6–C7–O8 59°, C6–O8–C7 61°